Reaction energies (computed, gas phase, 298.15 K, ±2 to 5 kJ/mol):

reaction: type, ΔH (kJ/mol), ΔG (kJ/mol), log10 K
- C=Cc1ccc(OP(=O)(O)O)o1 + ClCl (chlorine) ⇌ C=Cc1oc(OP(=O)(O)O)cc1Cl + Cl (hydrogen chloride): chlorination of the aromatic ring, -111, -109, 19.1
- C=Cc1ccc(OP(=O)(O)O)o1 + Cl (hydrogen chloride) ⇌ CC(Cl)c1ccc(OP(=O)(O)O)o1: addition of hydrogen chloride to the C=C bond, -50, -6, 1.0
- C=Cc1ccc(OP(=O)(O)O)o1 + BrBr (bromine) ⇌ O=P(O)(O)Oc1ccc(C(Br)CBr)o1: addition of bromine to the C=C bond, -103, -55, 9.6
- C=Cc1ccc(OP(=O)(O)O)o1 + O (water) ⇌ C=Cc1ccc(O)o1 + O=P(O)(O)O (phosphoric acid): hydrolysis of the phosphate, -11, -16, 2.8
- OOc1cccc(CBr)c1 + Cl (hydrogen chloride) ⇌ OOc1cccc(CCl)c1 + Br (hydrogen bromide): exchange of bromine for chlorine, 12, 11, -1.9
- OOc1cccc(CBr)c1 + O[N+](=O)[O-] (nitric acid) ⇌ O=[N+]([O-])c1ccc(OO)cc1CBr + O (water): nitration of the aromatic ring with nitric acid, -113, -106, 18.5
- OOc1cccc(CBr)c1 + [H][H] (hydrogen) ⇌ Oc1cccc(CBr)c1 + O (water): reduction of the hydroperoxide with hydrogen, -332, -339, 59.5
- OOc1cccc(CBr)c1 + ClCl (chlorine) ⇌ OOc1cc(Cl)cc(CBr)c1 + Cl (hydrogen chloride): chlorination of the aromatic ring, -120, -118, 20.6
- N#CCC(=O)C=CCCl + Cl (hydrogen chloride) ⇌ N#CCC(=O)CC(Cl)CCl: addition of hydrogen chloride to the C=C bond, -63, -17, 2.9
- N#CCC(=O)C=CCCl + O (water) ⇌ N#CCC(=O)C=CCO + Cl (hydrogen chloride): exchange of chlorine for hydroxyl, 18, 20, -3.5
- N#CCC(=O)C=CCCl + C (methane) ⇌ CCC#N + O=CC=CCCl: exchange of groups with methane, 20, 11, -1.9
- N#CCC(=O)C=CCCl + CN (methylamine) ⇌ CN=C(C=CCCl)CC#N + O (water): imine formation with methylamine, -12, -6, 1.1
- COC(CC#Cc1nnc2cccc(C#N)c2n1)c1csnn1 + C (methane) ⇌ CC#Cc1nnc2cccc(C#N)c2n1 + COC(C)c1csnn1: exchange of groups with methane, 18, -2, 0.3
- COC(CC#Cc1nnc2cccc(C#N)c2n1)c1csnn1 + O[N+](=O)[O-] (nitric acid) ⇌ COC(CC#Cc1nnc2ccc([N+](=O)[O-])c(C#N)c2n1)c1csnn1 + O (water): nitration of the aromatic ring with nitric acid, -81, -74, 13.0
- COC(CC#Cc1nnc2cccc(C#N)c2n1)c1csnn1 + ClCl (chlorine) ⇌ N#Cc1cccc2nnc(C#CCC(OCCl)c3csnn3)nc12 + Cl (hydrogen chloride): chlorination of a saturated carbon, -127, -123, 21.5
- COC(CC#Cc1nnc2cccc(C#N)c2n1)c1csnn1 + O[N+](=O)[O-] (nitric acid) ⇌ COC(CC#Cc1nnc2cccc(C#N)c2n1)c1nnsc1[N+](=O)[O-] + O (water): nitration of the aromatic ring with nitric acid, -79, -70, 12.2
- O=Cc1[nH]nnc1S(=O)(=O)NC12CCCCC1CCS2 + CO (methanol) ⇌ COC(O)c1[nH]nnc1S(=O)(=O)NC12CCCCC1CCS2: addition of methanol to the carbonyl group, -56, 1, -0.2
- O=Cc1[nH]nnc1S(=O)(=O)NC12CCCCC1CCS2 + O (water) ⇌ O=S(=O)(NC12CCCCC1CCS2)c1nn[nH]c1C(O)O: hydration of the carbonyl group, -27, 22, -3.9
- O=Cc1[nH]nnc1S(=O)(=O)NC12CCCCC1CCS2 + [H][H] (hydrogen) ⇌ O=S(=O)(NC12CCCCC1CCS2)c1nn[nH]c1CO: hydrogenation of the C=O bond, -73, -35, 6.1
- O=Cc1[nH]nnc1S(=O)(=O)NC12CCCCC1CCS2 + C#N (hydrogen cyanide) ⇌ N#CC(O)c1[nH]nnc1S(=O)(=O)NC12CCCCC1CCS2: addition of hydrogen cyanide to the carbonyl group, -46, 0, -0.1
- Clc1cnccc1Cc1ccccc1 + ClCl (chlorine) ⇌ Clc1ccc(Cc2ccncc2Cl)cc1 + Cl (hydrogen chloride): chlorination of the aromatic ring, -122, -119, 20.8
- Clc1cnccc1Cc1ccccc1 + ClCl (chlorine) ⇌ Clc1cnccc1C(Cl)c1ccccc1 + Cl (hydrogen chloride): chlorination of a saturated carbon, -112, -108, 18.9
- Clc1cnccc1Cc1ccccc1 + ClCl (chlorine) ⇌ Clc1ccccc1Cc1ccncc1Cl + Cl (hydrogen chloride): chlorination of the aromatic ring, -125, -121, 21.1
- Clc1cnccc1Cc1ccccc1 + C (methane) ⇌ Cc1ccccc1 (toluene) + Cc1ccncc1Cl: exchange of groups with methane, 10, -3, 0.6
- OCCCc1cncnn1 + O[N+](=O)[O-] (nitric acid) ⇌ O=[N+]([O-])c1ncc(CCCO)nn1 + O (water): nitration of the aromatic ring with nitric acid, -91, -88, 15.5
- OCCCc1cncnn1 ⇌ O=CCCc1cncnn1 + [H][H] (hydrogen): loss of hydrogen from the alcohol, 74, 35, -6.1
- OCCCc1cncnn1 + ClCl (chlorine) ⇌ OCCCc1cnc(Cl)nn1 + Cl (hydrogen chloride): chlorination of the aromatic ring, -115, -115, 20.2
- OCCCc1cncnn1 + ClCl (chlorine) ⇌ OCCCc1nncnc1Cl + Cl (hydrogen chloride): chlorination of the aromatic ring, -127, -124, 21.7
- C=Cc1cc(C(C)C)oc1Br + O (water) ⇌ CC(C)c1cc(C(C)O)c(Br)o1: addition of water to the C=C bond, -37, 10, -1.7
- C=Cc1cc(C(C)C)oc1Br + BrBr (bromine) ⇌ CC(C)c1cc(C(Br)CBr)c(Br)o1: addition of bromine to the C=C bond, -108, -59, 10.3
- C=Cc1cc(C(C)C)oc1Br + ClCl (chlorine) ⇌ C=Cc1cc(C(C)(C)Cl)oc1Br + Cl (hydrogen chloride): chlorination of a saturated carbon, -128, -123, 21.6
- C=Cc1cc(C(C)C)oc1Br + Br (hydrogen bromide) ⇌ CC(C)c1cc(C(C)Br)c(Br)o1: addition of hydrogen bromide to the C=C bond, -66, -20, 3.5
- O=C1CCCC1C(F)F + ClCl (chlorine) ⇌ O=C1CCCC1C(F)(F)Cl + Cl (hydrogen chloride): chlorination of a saturated carbon, -118, -114, 19.9
- O=C1CCCC1C(F)F + [H][H] (hydrogen) ⇌ OC1CCCC1C(F)F: hydrogenation of the C=O bond, -55, -18, 3.2
- O=C1CCCC1C(F)F + CO (methanol) ⇌ COC1(O)CCCC1C(F)F: addition of methanol to the carbonyl group, -38, 18, -3.2
- O=C1CCCC1C(F)F + NO (hydroxylamine) ⇌ ON=C1CCCC1C(F)F + O (water): oxime formation, -45, -38, 6.7
- C#Cc1cc(C(=O)O)n[nH]1 + CO (methanol) ⇌ C#Cc1cc(C(=O)OC)n[nH]1 + O (water): esterification with methanol, -19, -15, 2.6
- C#Cc1cc(C(=O)O)n[nH]1 + CN (methylamine) ⇌ C#Cc1cc(C(=O)NC)n[nH]1 + O (water): condensation of the acid with methylamine, -42, -41, 7.2
- C#Cc1cc(C(=O)O)n[nH]1 + ClCl (chlorine) ⇌ C#Cc1[nH]nc(C(=O)O)c1Cl + Cl (hydrogen chloride): chlorination of the aromatic ring, -96, -95, 16.6
- CCOC1CCNCC1 + ClCl (chlorine) ⇌ CCOC1CCNCC1Cl + Cl (hydrogen chloride): chlorination of a saturated carbon, -131, -127, 22.2
- CCOC1CCNCC1 + ClCl (chlorine) ⇌ ClCCOC1CCNCC1 + Cl (hydrogen chloride): chlorination of a saturated carbon, -116, -115, 20.1
- CCOC1CCNCC1 + C (methane) ⇌ CC (ethane) + COC1CCNCC1: exchange of groups with methane, 26, 22, -3.9
- c1cc2c(cn1)NC2 + O[N+](=O)[O-] (nitric acid) ⇌ O=[N+]([O-])c1cncc2c1CN2 + O (water): nitration of the aromatic ring with nitric acid, -121, -116, 20.3
- c1cc2c(cn1)NC2 + O[N+](=O)[O-] (nitric acid) ⇌ O=[N+]([O-])c1nccc2c1NC2 + O (water): nitration of the aromatic ring with nitric acid, -130, -124, 21.7
- c1cc2c(cn1)NC2 + ClCl (chlorine) ⇌ Clc1cncc2c1CN2 + Cl (hydrogen chloride): chlorination of the aromatic ring, -121, -119, 20.9
- c1cc2c(cn1)NC2 + ClCl (chlorine) ⇌ Clc1cc2c(cn1)NC2 + Cl (hydrogen chloride): chlorination of the aromatic ring, -128, -126, 22.1